# Calculated bonds broken and formed (gas phase, 298.15 K, bond dissociation enthalpies in kJ/mol, from a machine-learned potential, ±3 kJ/mol)

Nc1ccc(C(=O)Cc2cccs2)cc1 + hydrogen, [H][H] -> ammonia, N + O=C(Cc1cccs1)c1ccccc1; broken N-C in Nc1ccc(C(=O)Cc2cccs2)cc1 443, H-H in hydrogen, [H][H] 435; formed N-H in ammonia, N 449, C-H in O=C(Cc1cccs1)c1ccccc1 472; ΔH 878 - 921 = -43 kJ/mol